# Tautomers (calculated, gas phase, 298.15 K, machine-learned potential, ±0.04 eV)

tautomer A: tautomer B, ΔH (A to B) (eV), ΔG (A to B) (eV), B at equilibrium (%)
O=C(Nc1coc(B(O)OB(O)O)n1)c1c[nH]cn1: OB(O)OB(O)c1nc(N=C(O)C2C=NC=N2)co1, 1.799, 1.760, <1
O=C(Nc1coc(B(O)OB(O)O)n1)c1c[nH]cn1: OB(O)OB(O)c1nc(N=C(O)c2cnc[nH]2)co1, 0.559, 0.564, <1
O=C(Nc1coc(B(O)OB(O)O)n1)c1c[nH]cn1: OB(O)OB(O)c1nc(NC(O)=C2C=NC=N2)co1, 1.303, 1.294, <1